# Bond strengths of O=CCC=CCC1CC1, computed (isolated molecules, 298.15 K, ±0.02 eV)

bond	radicals formed	bond dissociation enthalpy (eV)
C-H	O=CC[C]=CCC1CC1 + hydrogen atom, [H]	4.745
C-H	O=CCC=CCC1[CH]C1 + hydrogen atom, [H]	4.720
C-H	O=CCC=[C]CC1CC1 + hydrogen atom, [H]	4.698
C-H	O=CCC=CC[C]1CC1 + hydrogen atom, [H]	4.633
C-C	[CH]=CCC=O + [CH2]C1CC1	4.263
C-C	[CH2]C=O + [CH]=CCC1CC1	4.064
C-H	O=[C]CC=CCC1CC1 + hydrogen atom, [H]	3.853
C-C	[CH2]C=CCC=O + [CH]1CC1	3.643
C-H	O=CCC=C[CH]C1CC1 + hydrogen atom, [H]	3.616
C-H	O=C[CH]C=CCC1CC1 + hydrogen atom, [H]	3.398
C-C	formyl radical, [CH]=O + [CH2]C=CCC1CC1	2.971